## Computed deprotonation enthalpy by substituent (gas phase, 298.15 K, machine-learned potential, ±0.6 kcal/mol)

substituent: molecule; product; deprotonation enthalpy (kcal/mol)
trifluoromethoxy: O=C(NBr)NOC(F)(F)F; O=C([N-]OC(F)(F)F)NBr; 327.5
4-cyanophenyl: N#Cc1ccc(NC(=O)NBr)cc1; N#Cc1ccc([N-]C(=O)NBr)cc1; 327.8
4-chlorophenyl: O=C(NBr)Nc1ccc(Cl)cc1; O=C([N-]c1ccc(Cl)cc1)NBr; 334.7
vinyl: C=CNC(=O)NBr; C=C[N-]C(=O)NBr; 342.8
methoxy: CONC(=O)NBr; CO[N-]C(=O)NBr; 344.4
hydroxymethyl: O=C(NBr)NCO; O=C([N-]CO)NBr; 345.2
H: NC(=O)NBr; [NH-]C(=O)NBr; 351.9